Calculated conformers (isolated molecules, atoms numbered as in the SMILES, hydrogens last, ±0.4 kJ/mol)

**N[C@@H]1CCO[C@@H]([N+](=O)[O-])[C@H]1C(F)(F)F**

| conformer | shape | ΔE (kJ/mol) |
| --- | --- | --- |
| 1 | H15-N1-C2-C3 -56°; O5-C6-N7-O8 58°; C6-C10-C11-F12 -164°; N1 on C2 equatorial; N7 on C6 axial; C11 on C10 equatorial | 0.00 |
| 2 | H15-N1-C2-C3 -65°; O5-C6-N7-O8 63°; C6-C10-C11-F12 -37°; N1 on C2 equatorial; N7 on C6 axial; C11 on C10 equatorial | 7.23 |
| 3 | H15-N1-C2-C3 -56°; O5-C6-N7-O8 -172°; C6-C10-C11-F12 64°; N1 on C2 axial; N7 on C6 equatorial; C11 on C10 axial | 7.98 |
| 4 | H15-N1-C2-C3 -177°; O5-C6-N7-O8 52°; C6-C10-C11-F12 -51° | 12.16 |
| 5 | H15-N1-C2-C3 61°; O5-C6-N7-O8 11°; C6-C10-C11-F12 -179°; N1 on C2 axial; N7 on C6 equatorial; C11 on C10 axial | 17.70 |

**N[C@@H]1CCO[C@H]([N+](=O)[O-])[C@@H]1C(F)(F)F**

| conformer | shape | ΔE (kJ/mol) |
| --- | --- | --- |
| 1 | H15-N1-C2-C3 -179°; O5-C6-N7-O8 178°; C6-C10-C11-F12 163°; N1 on C2 equatorial; N7 on C6 equatorial; C11 on C10 axial | 0.00 |
| 2 | H15-N1-C2-C3 64°; O5-C6-N7-O8 128°; C6-C10-C11-F12 176°; hydrogen bond N1-H···O9 2.28 Å | 2.60 |
| 3 | H15-N1-C2-C3 -59°; O5-C6-N7-O8 -6°; C6-C10-C11-F12 -66°; N1 on C2 equatorial; N7 on C6 equatorial; C11 on C10 axial | 3.83 |
| 4 | H15-N1-C2-C3 180°; O5-C6-N7-O8 -1°; C6-C10-C11-F12 45°; N1 on C2 equatorial; N7 on C6 equatorial; C11 on C10 axial | 5.95 |
| 5 | H15-N1-C2-C3 -70°; O5-C6-N7-O8 123°; C6-C10-C11-F12 176°; hydrogen bond N1-H···O9 2.25 Å | 10.20 |

**N[C@@H]1CCO[C@@H]1SCC(=O)O[C@@H]1CCC[C@@H]2CSCCC[C@@H]21**

| conformer | shape | ΔE (kJ/mol) |
| --- | --- | --- |
| 1 | H23-N1-C2-C3 -179°; O5-C6-S7-C8 79°; C6-S7-C8-C9 72°; S7-C8-C9-O10 -91°; C8-C9-O11-C12 -170°; O11 on C12 equatorial; C17 on C16 equatorial; C21 on C22 axial | 0.00 |
| 2 | H23-N1-C2-C3 179°; O5-C6-S7-C8 67°; C6-S7-C8-C9 -57°; S7-C8-C9-O10 124°; C8-C9-O11-C12 179°; O11 on C12 equatorial; C17 on C16 equatorial; C21 on C22 axial | 9.13 |
| 3 | H23-N1-C2-C3 179°; O5-C6-S7-C8 68°; C6-S7-C8-C9 -55°; S7-C8-C9-O10 121°; C8-C9-O11-C12 177°; O11 on C12 equatorial; C17 on C16 equatorial; C21 on C22 axial | 9.35 |
| 4 | H23-N1-C2-C3 -178°; O5-C6-S7-C8 55°; C6-S7-C8-C9 -157°; S7-C8-C9-O10 119°; C8-C9-O11-C12 177°; O11 on C12 equatorial; C17 on C16 equatorial; C21 on C22 axial | 12.18 |
| 5 | H23-N1-C2-C3 179°; O5-C6-S7-C8 175°; C6-S7-C8-C9 -50°; S7-C8-C9-O10 89°; C8-C9-O11-C12 173°; O11 on C12 equatorial; C17 on C16 equatorial; C21 on C22 axial; hydrogen bond N1-H···O10 2.29 Å | 21.69 |